# Isomers, computed (gas phase, 298.15 K)

## C10H11NO3 (±0.6 kcal/mol)

{"isomer": "CC(=O)O/C=C/[C@@H](O)c1ccncc1", "relative_enthalpy_kcal_per_mol": 0.0}
{"isomer": "CC(=O)N/C=C\\[C@@H](C=O)c1ccco1", "relative_enthalpy_kcal_per_mol": 7.7}
{"isomer": "O=[N+]([O-])c1ccc(C/C=C/CO)cc1", "relative_enthalpy_kcal_per_mol": 63.7}

## C6H11NO (±0.18 kcal/mol)

{"isomer": "C=C[C@@H]1N[C@H]1CCO", "relative_enthalpy_kcal_per_mol": 0.0}
{"isomer": "C=C[C@@H]1N[C@@H]1CCO", "relative_enthalpy_kcal_per_mol": 2.2}

## C15H15NO (±0.3 kcal/mol)

{"isomer": "COc1ccc(/C=C/C=C/C=C/CC#N)cc1", "relative_enthalpy_kcal_per_mol": 0.0}
{"isomer": "COc1ccc(/C=C/C=C\\C=C\\CC#N)cc1", "relative_enthalpy_kcal_per_mol": 1.2}
{"isomer": "COc1ccc(/C=C/C=C/C=C\\CC#N)cc1", "relative_enthalpy_kcal_per_mol": 1.9}
{"isomer": "COc1ccc(/C=C/C=C\\C=C/CC#N)cc1", "relative_enthalpy_kcal_per_mol": 3.5}